Bond lengths and angles (computed, isolated molecules, atoms numbered as in the SMILES, hydrogens last):

CCSCCCO

| bond | length (Å) |
| --- | --- |
| C1-C2 | 1.518 |
| C2-S3 | 1.810 |
| S3-C4 | 1.814 |
| C4-C5 | 1.524 |
| C5-C6 | 1.522 |
| C6-O7 | 1.416 |

| angle | value (degrees) |
| --- | --- |
| C1-C2-S3 | 114.0 |
| C2-S3-C4 | 101.5 |
| S3-C4-C5 | 116.4 |
| C4-C5-C6 | 114.7 |
| C5-C6-O7 | 113.5 |

CCSCCOC

| bond | length (Å) |
| --- | --- |
| C1-C2 | 1.517 |
| C2-S3 | 1.811 |
| S3-C4 | 1.805 |
| C4-C5 | 1.511 |
| C5-O6 | 1.411 |
| O6-C7 | 1.409 |

| angle | value (degrees) |
| --- | --- |
| C1-C2-S3 | 114.5 |
| C2-S3-C4 | 103.5 |
| S3-C4-C5 | 115.7 |
| C4-C5-O6 | 109.1 |
| C5-O6-C7 | 111.5 |

CCSCCl

| bond | length (Å) |
| --- | --- |
| C1-C2 | 1.518 |
| C2-S3 | 1.807 |
| S3-C4 | 1.780 |
| C4-Cl5 | 1.794 |

| angle | value (degrees) |
| --- | --- |
| C1-C2-S3 | 114.5 |
| C2-S3-C4 | 100.5 |
| S3-C4-Cl5 | 114.3 |